Electron affinities of radicals (computed, isolated molecules, 298.15 K, machine-learned potential, ±0.6 kcal/mol)

radical	anion	electron affinity (kcal/mol)
CN(C)[C]1CC1=O	CN(C)[C-]1CC1=O	29.6
C=CC([SiH3])[N]C=CC#N	C=CC([SiH3])[N-]C=CC#N	58.7
CC(C)(C)c1ccc(C([O])=O)nc1	CC(C)(C)c1ccc(C(=O)[O-])nc1	80.4
[S]c1cccc(C2CC2)c1-c1ccccc1	[S-]c1cccc(C2CC2)c1-c1ccccc1	56.7
CCc1cc2ccc(C[O])cc2o1	CCc1cc2ccc(C[O-])cc2o1	49.0
CCCC=N[O]	CCCC=N[O-]	33.9
[NH]C(N(NB(O)O)c1cnns1)N(C(F)F)C1CCNC1	[NH-]C(N(NB(O)O)c1cnns1)N(C(F)F)C1CCNC1	68.3
NC(N([N]B(O)O)c1cnns1)N(C(F)F)C1CCNC1	NC(N([N-]B(O)O)c1cnns1)N(C(F)F)C1CCNC1	65.0
NC(N(NB([O])O)c1cnns1)N(C(F)F)C1CCNC1	NC(N(NB([O-])O)c1cnns1)N(C(F)F)C1CCNC1	105.1
NC(N(NB(O)O)c1cnns1)N(C(F)F)C1CC[N]C1	NC(N(NB(O)O)c1cnns1)N(C(F)F)C1CC[N-]C1	33.4
[CH2]C(=O)COc1cccc(C)c1	[CH2-]C(=O)COc1cccc(C)c1	49.9
CC(=O)[CH]Oc1cccc(C)c1	CC(=O)[CH-]Oc1cccc(C)c1	41.0
CC(O[O])[N+](=O)[O-]	CC(O[O-])[N+](=O)[O-]	52.1